**Computed bond strengths (isolated molecules, 298.15 K, ±0.5 kcal/mol)**

CC#CCN

bond	radicals formed	bond dissociation enthalpy (kcal/mol)
C-C	[CH3] + [C]#CCN	124.9
C-C	[C]#CC + [CH2]N	116.2
C-N	[CH2]C#CC + [NH2]	73.4
C-H	[CH2]C#CCN + [H]	90.9
C-H	CC#C[CH]N + [H]	82.1
N-H	CC#CC[NH] + [H]	101.0

CS(=O)(=O)c1nncs1

bond	radicals formed	bond dissociation enthalpy (kcal/mol)
C-S	[CH3] + O=[S](=O)c1nncs1	75.0
C-S	C[S](=O)=O + [c]1nncs1	78.1
C-H	[CH2]S(=O)(=O)c1nncs1 + [H]	105.1
C-H	CS(=O)(=O)c1nn[c]s1 + [H]	114.7

C=CCSC=CC(F)F

bond	radicals formed	bond dissociation enthalpy (kcal/mol)
C-C	[CH]=C + [CH2]SC=CC(F)F	94.8
C-S	[CH2]C=C + FC(F)C=C[S]	56.6
C-S	C=CC[S] + [CH]=CC(F)F	87.8
C-C	[CH]=CSCC=C + F[CH]F	105.3
C-F	C=CCSC=C[CH]F + [F]	102.8
C-H	[CH]=CCSC=CC(F)F + [H]	112.1
C-H	C=[C]CSC=CC(F)F + [H]	108.0
C-H	C=C[CH]SC=CC(F)F + [H]	84.9
C-H	C=CCS[C]=CC(F)F + [H]	104.0
C-H	C=CCSC=[C]C(F)F + [H]	112.6
C-H	C=CCSC=C[C](F)F + [H]	88.7